## Calculated electron affinities of radicals (isolated molecules, 298.15 K, ±0.02 eV)

| radical | anion | electron affinity (eV) |
| --- | --- | --- |
| [NH]C(CO)C[N+](=O)[O-] | [NH-]C(CO)C[N+](=O)[O-] | 2.093 |
| NC(C[O])C[N+](=O)[O-] | NC(C[O-])C[N+](=O)[O-] | 2.683 |